## Conformers, computed (isolated molecules, atoms numbered as in the SMILES, hydrogens last, ±0.4 kJ/mol)

### CSCOC(=O)c1cccc(C#N)c1

conformer	shape	relative energy (kJ/mol)
1	C1-S2-C3-O4 80°; S2-C3-O4-C5 -98°; C3-O4-C5-O6 -1°; O4-C5-C7-C8 -5°	0.0
2	C1-S2-C3-O4 71°; S2-C3-O4-C5 179°; C3-O4-C5-O6 0°; O4-C5-C7-C8 -178°	1.8
3	C1-S2-C3-O4 -70°; S2-C3-O4-C5 178°; C3-O4-C5-O6 1°; O4-C5-C7-C8 -3°	2.6
4	C1-S2-C3-O4 73°; S2-C3-O4-C5 -177°; C3-O4-C5-O6 0°; O4-C5-C7-C8 4°	2.7

### CSCOC(=O)c1cccc(C(C)C)c1

conformer	shape	relative energy (kJ/mol)
1	C1-S2-C3-O4 -70°; S2-C3-O4-C5 180°; C3-O4-C5-O6 1°; O4-C5-C7-C8 179°; C10-C11-C12-C13 116°	0.0
2	C1-S2-C3-O4 69°; S2-C3-O4-C5 -177°; C3-O4-C5-O6 -2°; O4-C5-C7-C8 2°; C10-C11-C12-C13 118°	0.1
3	C1-S2-C3-O4 -69°; S2-C3-O4-C5 178°; C3-O4-C5-O6 1°; O4-C5-C7-C8 -2°; C10-C11-C12-C13 -61°	0.4
4	C1-S2-C3-O4 -70°; S2-C3-O4-C5 178°; C3-O4-C5-O6 1°; O4-C5-C7-C8 178°; C10-C11-C12-C13 -63°	0.5
5	C1-S2-C3-O4 71°; S2-C3-O4-C5 -140°; C3-O4-C5-O6 -3°; O4-C5-C7-C8 -1°; C10-C11-C12-C13 -116°	1.1

### CSCOC(=O)c1cccc(C(N)=O)c1

conformer	shape	relative energy (kJ/mol)
1	C1-S2-C3-O4 -70°; S2-C3-O4-C5 -86°; C3-O4-C5-O6 -5°; O4-C5-C7-C8 176°; C10-C11-C12-N13 19°	0.0
2	C1-S2-C3-O4 -71°; S2-C3-O4-C5 179°; C3-O4-C5-O6 0°; O4-C5-C7-C8 -4°; C10-C11-C12-N13 -165°	0.4
3	C1-S2-C3-O4 -70°; S2-C3-O4-C5 179°; C3-O4-C5-O6 2°; O4-C5-C7-C8 178°; C10-C11-C12-N13 162°	0.8
4	C1-S2-C3-O4 81°; S2-C3-O4-C5 -98°; C3-O4-C5-O6 1°; O4-C5-C7-C8 177°; C10-C11-C12-N13 21°	1.5

### CSCOC(=O)c1cccc(C2CC2)c1

conformer	shape	relative energy (kJ/mol)
1	C1-S2-C3-O4 -68°; S2-C3-O4-C5 177°; C3-O4-C5-O6 2°; O4-C5-C7-C8 -2°; C10-C11-C12-C13 145°	0.0
2	C1-S2-C3-O4 70°; S2-C3-O4-C5 -175°; C3-O4-C5-O6 -1°; O4-C5-C7-C8 -177°; C10-C11-C12-C13 -143°	0.3
3	C1-S2-C3-O4 69°; S2-C3-O4-C5 -178°; C3-O4-C5-O6 -1°; O4-C5-C7-C8 2°; C10-C11-C12-C13 -36°	0.8
4	C1-S2-C3-O4 78°; S2-C3-O4-C5 -100°; C3-O4-C5-O6 0°; O4-C5-C7-C8 -4°; C10-C11-C12-C13 -139°	2.3
5	C1-S2-C3-O4 76°; S2-C3-O4-C5 -100°; C3-O4-C5-O6 -2°; O4-C5-C7-C8 177°; C10-C11-C12-C13 -63°	2.4